**Geometry and vibrations of N#CC/C(O)=C\CCO, C6H9NO2 (calculated, gas phase, Å, at the energy minimum)**

Harmonic vibrations (cm^-1): 41, 68, 102, 149, 166, 257, 345, 351, 367, 390, 408, 449, 488, 542, 632, 819, 837, 887, 928, 945, 953, 1042, 1076, 1118, 1180, 1198, 1236, 1255, 1310, 1327, 1358, 1388, 1410, 1442, 1460, 1491, 1512, 1739, 2300, 3024, 3047, 3075, 3093, 3104, 3135, 3151, 3828, 3830
Zero-point energy: 91.9 kcal/mol
Entropy at 298.15 K (vibrations below 60 cm^-1 counted as 60): 409.6 J/(mol K)
Rotational constants (GHz): 2.006, 1.323, 0.906

18
C6H9NO2
O -1.0983 1.5145 0.9116
C 0.4127 -1.2416 -0.2810
C -0.1711 -1.3538 2.0804
H -0.2089 -2.6528 -1.4085
H -0.5752 2.9899 -0.3473
C 0.2283 -0.2628 -1.1711
C 0.9063 -1.0754 1.1269
H 1.2738 1.3633 -0.2305
C 0.4600 1.1998 -0.9374
H -0.1555 -0.5492 -2.1459
C -0.7747 1.9213 -0.4054
H 1.2562 -0.0621 1.2995
H 0.7610 1.6682 -1.8762
O 0.1647 -2.5612 -0.5282
H 1.7222 -1.7745 1.3101
H -1.6214 1.7728 -1.0810
H -1.5311 0.6582 0.8794
N -1.0492 -1.5544 2.8046